Reaction energies (calculated, gas phase, 298.15 K, from a machine-learned potential, ±0.9 kcal/mol)

reaction	type	reaction enthalpy (kcal/mol)	Gibbs energy of reaction (kcal/mol)	log10 K
COc1ccc(-c2nccc(C=O)n2)cc1 + hydroxylamine, NO = COc1ccc(-c2nccc(C=NO)n2)cc1 + water, O	oxime formation	-14.6	-13.2	9.7
COc1ccc(-c2nccc(C=O)n2)cc1 + chlorine, ClCl = COc1ccc(-c2nccc(C=O)n2)c(Cl)c1 + hydrogen chloride, Cl	chlorination of the aromatic ring	-24.1	-23.4	17.1
COc1ccc(-c2nccc(SC)n2)cc1 + chlorine, ClCl = COc1ccc(-c2nccc(SC)n2)c(Cl)c1 + hydrogen chloride, Cl	chlorination of the aromatic ring	-24.7	-23.9	17.5
COc1ccc(-c2nccc(SC)n2)cc1 + chlorine, ClCl = COc1ccc(-c2nccc(SCCl)n2)cc1 + hydrogen chloride, Cl	chlorination of a saturated carbon	-25.8	-24.8	18.2
COc1ccnc(C#N)n1 + chlorine, ClCl = N#Cc1nccc(OCCl)n1 + hydrogen chloride, Cl	chlorination of a saturated carbon	-27.6	-27.1	19.8
COc1ccnc(C#N)n1 + chlorine, ClCl = COc1cc(Cl)nc(C#N)n1 + hydrogen chloride, Cl	chlorination of the aromatic ring	-29.2	-28.7	21.0